## Conformers of C=C/C=C(/CF)C(=O)CC(=O)O, calculated (isolated molecules, atoms numbered as in the SMILES, hydrogens last, ±0.1 kcal/mol)

conformer: shape, energy above the lowest (kcal/mol)
- 1: C1-C2-C3-C4 -180°; C3-C4-C5-F6 -122°; C3-C4-C7-O8 20°; C4-C7-C9-C10 74°; C7-C9-C10-O11 -36°, 0.00
- 2: C1-C2-C3-C4 -179°; C3-C4-C5-F6 -115°; C3-C4-C7-O8 -30°; C4-C7-C9-C10 81°; C7-C9-C10-O11 0°, 0.75
- 3: C1-C2-C3-C4 179°; C3-C4-C5-F6 -109°; C3-C4-C7-O8 -31°; C4-C7-C9-C10 -72°; C7-C9-C10-O11 -11°, 1.18
- 4: C1-C2-C3-C4 -176°; C3-C4-C5-F6 1°; C3-C4-C7-O8 -127°; C4-C7-C9-C10 72°; C7-C9-C10-O11 0°, 1.98